Conformers, computed (isolated molecules, atoms numbered as in the SMILES, hydrogens last, ±0.1 kcal/mol):

N#Cc1ccc(/C=C(/O)CC(=O)O)cc1:

{"conformer": "1", "shape": "C5-C6-C7-C8 140°; C7-C8-O9-H19 156°; C7-C8-C10-C11 -137°; C8-C10-C11-O12 -34°; C10-C11-O13-H22 177°; hydrogen bond O9-H···O12 1.84 Å", "delta_e_kcal_per_mol": 0.00}
{"conformer": "2", "shape": "C5-C6-C7-C8 -47°; C7-C8-O9-H19 -158°; C7-C8-C10-C11 128°; C8-C10-C11-O12 50°; C10-C11-O13-H22 -179°; hydrogen bond O9-H···O12 1.97 Å", "delta_e_kcal_per_mol": 0.18}
{"conformer": "3", "shape": "C5-C6-C7-C8 -44°; C7-C8-O9-H19 -8°; C7-C8-C10-C11 106°; C8-C10-C11-O12 -29°; C10-C11-O13-H22 177°", "delta_e_kcal_per_mol": 1.00}
{"conformer": "4", "shape": "C5-C6-C7-C8 42°; C7-C8-O9-H19 162°; C7-C8-C10-C11 -112°; C8-C10-C11-O12 108°; C10-C11-O13-H22 177°", "delta_e_kcal_per_mol": 1.23}
{"conformer": "5", "shape": "C5-C6-C7-C8 138°; C7-C8-O9-H19 -5°; C7-C8-C10-C11 117°; C8-C10-C11-O12 132°; C10-C11-O13-H22 -179°", "delta_e_kcal_per_mol": 1.86}

NC(=O)[C@@H]1CCC[C@@H](NC(=O)n2cnnn2)O[C@@H]2CCC[C@@H]21:

{"conformer": "1", "shape": "H23-N1-C2-O3 6°; N1-C2-C4-C5 106°; C7-C8-N9-C10 -158°; C8-N9-C10-O11 6°; N9-C10-N12-C13 -178°; hydrogen bond N1-H···O17 1.88 Å", "delta_e_kcal_per_mol": 0.00}
{"conformer": "2", "shape": "H23-N1-C2-O3 6°; N1-C2-C4-C5 99°; C7-C8-N9-C10 -158°; C8-N9-C10-O11 7°; N9-C10-N12-C13 -179°; hydrogen bond N1-H···O17 1.85 Å", "delta_e_kcal_per_mol": 0.06}
{"conformer": "3", "shape": "H23-N1-C2-O3 6°; N1-C2-C4-C5 106°; C7-C8-N9-C10 -76°; C8-N9-C10-O11 6°; N9-C10-N12-C13 -177°; hydrogen bond N1-H···O17 1.89 Å", "delta_e_kcal_per_mol": 2.09}
{"conformer": "4", "shape": "H23-N1-C2-O3 6°; N1-C2-C4-C5 -22°; C7-C8-N9-C10 -74°; C8-N9-C10-O11 8°; N9-C10-N12-C13 -178°", "delta_e_kcal_per_mol": 2.51}
{"conformer": "5", "shape": "H23-N1-C2-O3 170°; N1-C2-C4-C5 -24°; C7-C8-N9-C10 31°; C8-N9-C10-O11 -4°; N9-C10-N12-C13 179°", "delta_e_kcal_per_mol": 2.60}

NC(=O)[C@@H]1CCC[C@@H](NC(=O)n2cnnn2)O[C@H]2CCC[C@H]21:

{"conformer": "1", "shape": "H23-N1-C2-O3 175°; N1-C2-C4-C5 -109°; C7-C8-N9-C10 -158°; C8-N9-C10-O11 13°; N9-C10-N12-C13 -178°", "delta_e_kcal_per_mol": 0.00}
{"conformer": "2", "shape": "H23-N1-C2-O3 -7°; N1-C2-C4-C5 -95°; C7-C8-N9-C10 -83°; C8-N9-C10-O11 0°; N9-C10-N12-C13 -179°", "delta_e_kcal_per_mol": 0.16}
{"conformer": "3", "shape": "H23-N1-C2-O3 174°; N1-C2-C4-C5 -109°; C7-C8-N9-C10 -79°; C8-N9-C10-O11 4°; N9-C10-N12-C13 -180°", "delta_e_kcal_per_mol": 0.42}
{"conformer": "4", "shape": "H23-N1-C2-O3 0°; N1-C2-C4-C5 -112°; C7-C8-N9-C10 -78°; C8-N9-C10-O11 3°; N9-C10-N12-C13 -180°", "delta_e_kcal_per_mol": 0.48}
{"conformer": "5", "shape": "H23-N1-C2-O3 167°; N1-C2-C4-C5 53°; C7-C8-N9-C10 -163°; C8-N9-C10-O11 9°; N9-C10-N12-C13 -177°", "delta_e_kcal_per_mol": 1.13}

NC(=O)[C@@H]1CCC[C@H](NC(=O)n2cnnn2)O[C@@H]2CCC[C@@H]21:

{"conformer": "1", "shape": "H23-N1-C2-O3 179°; N1-C2-C4-C5 -148°; C7-C8-N9-C10 159°; C8-N9-C10-O11 -6°; N9-C10-N12-C13 -180°", "delta_e_kcal_per_mol": 0.00}
{"conformer": "2", "shape": "H23-N1-C2-O3 -170°; N1-C2-C4-C5 -150°; C7-C8-N9-C10 95°; C8-N9-C10-O11 0°; N9-C10-N12-C13 180°", "delta_e_kcal_per_mol": 0.93}
{"conformer": "3", "shape": "H23-N1-C2-O3 -10°; N1-C2-C4-C5 -69°; C7-C8-N9-C10 84°; C8-N9-C10-O11 0°; N9-C10-N12-C13 180°", "delta_e_kcal_per_mol": 1.38}
{"conformer": "4", "shape": "H23-N1-C2-O3 15°; N1-C2-C4-C5 178°; C7-C8-N9-C10 162°; C8-N9-C10-O11 -11°; N9-C10-N12-C13 178°", "delta_e_kcal_per_mol": 1.59}
{"conformer": "5", "shape": "H23-N1-C2-O3 -7°; N1-C2-C4-C5 36°; C7-C8-N9-C10 83°; C8-N9-C10-O11 1°; N9-C10-N12-C13 180°", "delta_e_kcal_per_mol": 2.38}

NC(=O)[C@@H]1CCC[C@H](NC(=O)n2cnnn2)O[C@@H]2CCC[C@H]21:

{"conformer": "1", "shape": "H23-N1-C2-O3 177°; N1-C2-C4-C5 -96°; C7-C8-N9-C10 158°; C8-N9-C10-O11 -12°; N9-C10-N12-C13 177°", "delta_e_kcal_per_mol": 0.00}
{"conformer": "2", "shape": "H23-N1-C2-O3 -168°; N1-C2-C4-C5 59°; C7-C8-N9-C10 166°; C8-N9-C10-O11 -9°; N9-C10-N12-C13 178°", "delta_e_kcal_per_mol": 0.51}
{"conformer": "3", "shape": "H23-N1-C2-O3 0°; N1-C2-C4-C5 -112°; C7-C8-N9-C10 81°; C8-N9-C10-O11 -4°; N9-C10-N12-C13 179°", "delta_e_kcal_per_mol": 1.17}
{"conformer": "4", "shape": "H23-N1-C2-O3 5°; N1-C2-C4-C5 56°; C7-C8-N9-C10 164°; C8-N9-C10-O11 -9°; N9-C10-N12-C13 178°", "delta_e_kcal_per_mol": 1.25}
{"conformer": "5", "shape": "H23-N1-C2-O3 10°; N1-C2-C4-C5 57°; C7-C8-N9-C10 83°; C8-N9-C10-O11 -1°; N9-C10-N12-C13 180°", "delta_e_kcal_per_mol": 1.25}

C#CCC(C)(C)N(C)C:

{"conformer": "1", "shape": "C2-C3-C4-C5 61°; C3-C4-N7-C8 71°", "delta_e_kcal_per_mol": 0.00}
{"conformer": "2", "shape": "C2-C3-C4-C5 -59°; C3-C4-N7-C8 -64°", "delta_e_kcal_per_mol": 0.05}
{"conformer": "3", "shape": "C2-C3-C4-C5 -178°; C3-C4-N7-C8 174°", "delta_e_kcal_per_mol": 0.66}
{"conformer": "4", "shape": "C2-C3-C4-C5 -177°; C3-C4-N7-C8 -84°", "delta_e_kcal_per_mol": 0.94}
{"conformer": "5", "shape": "C2-C3-C4-C5 40°; C3-C4-N7-C8 51°", "delta_e_kcal_per_mol": 1.37}